## Reaction enthalpies from bond strengths (calculated, isolated molecules, 298.15 K, bond dissociation enthalpies in kcal/mol, ±0.5 kcal/mol)

CCC(=O)CCl + OO -> O=C(CO)CCl + CO; broken C-C in CCC(=O)CCl 84.1, O-O in OO 50.1; formed C-O in O=C(CO)CCl 88.9, C-O in CO 91.8; ΔH 134.2 - 180.7 = -46.5 kcal/mol